Computed binding of pairs of molecules (gas phase, best geometry found, against the relaxed molecules far apart, ±0.1 kcal/mol)

{"pair": "O=CCB(O)O with O=c1cc[nH]c(=O)[nH]1", "energy_gained_on_contact_kcal_per_mol": 11.3, "closest_contact": "H···O 1.78 Å"}
{"pair": "CN(CS)N=O with O=c1cccc[nH]1", "energy_gained_on_contact_kcal_per_mol": 8.8, "closest_contact": "N···H 2.36 Å"}
{"pair": "O=C1C[C@@H]1S with COC", "energy_gained_on_contact_kcal_per_mol": 5.1, "closest_contact": "O···H 2.57 Å"}

23
O=CCB(O)O and O=c1cc[nH]c(=O)[nH]1, energy gained on contact 11.3 kcal/mol
O 0.600 2.108 -0.548
C 1.108 2.490 0.488
C 1.006 1.785 1.793
B 2.347 0.943 2.011
O 3.403 1.598 2.573
O 2.476 -0.341 1.630
H 1.727 3.401 0.476
H 0.139 1.127 1.787
H 0.932 2.523 2.592
H 4.172 1.027 2.632
H 1.677 -0.715 1.225
O 0.160 -1.356 0.550
C -0.675 -1.375 -0.345
C -1.465 -2.544 -0.683
C -2.361 -2.463 -1.681
N -2.547 -1.304 -2.382
C -1.846 -0.137 -2.130
O -2.034 0.877 -2.758
N -0.928 -0.250 -1.105
H -1.308 -3.449 -0.124
H -2.977 -3.296 -1.983
H -3.218 -1.245 -3.127
H -0.389 0.596 -0.894

24
CN(CS)N=O and O=c1cccc[nH]1, energy gained on contact 8.8 kcal/mol
C -0.344 -1.405 2.491
N -1.349 -0.864 1.597
C -1.881 0.463 1.787
S -0.917 1.753 0.949
N -1.594 -1.531 0.487
O -2.333 -0.954 -0.315
H -0.754 -1.484 3.496
H -0.065 -2.385 2.120
H 0.539 -0.770 2.484
H -1.846 0.691 2.848
H -2.905 0.480 1.429
H -1.280 1.388 -0.287
O 2.070 -1.022 0.490
C 1.731 -0.357 -0.483
C 2.316 0.897 -0.905
C 1.815 1.591 -1.961
C 0.699 1.105 -2.701
C 0.162 -0.086 -2.334
N 0.688 -0.786 -1.292
H 3.149 1.259 -0.321
H 2.264 2.535 -2.240
H 0.287 1.656 -3.530
H -0.690 -0.535 -2.819
H 0.237 -1.637 -0.991

18
O=C1C[C@@H]1S and COC, energy gained on contact 5.1 kcal/mol
O -1.371 0.943 -1.779
C -0.449 0.184 -1.732
C 0.989 -0.044 -1.843
C -0.028 -1.217 -1.581
S -0.329 -2.336 -2.933
H 1.611 0.239 -1.007
H 1.437 -0.004 -2.827
H -0.012 -1.635 -0.585
H -1.664 -2.235 -2.930
C 0.652 -0.203 2.262
O 0.120 0.428 1.121
C -0.680 1.537 1.477
H 1.249 -1.047 1.924
H 1.289 0.481 2.831
H -0.144 -0.566 2.918
H -1.076 1.960 0.559
H -0.087 2.290 2.004
H -1.508 1.227 2.121